Computed conformers of N#C[C@H]1CCC[C@H]2NCN(/C=N/O)[C@@H]12 (gas phase, atoms numbered as in the SMILES, hydrogens last, machine-learned potential, ±0.4 kJ/mol)

conformer	shape	relative energy (kJ/mol)
1	C9-N10-C11-N12 170°; C11-N12-O13-H27 177°; C2 on C3 axial; N8 on C7 axial; N10 on C14 equatorial	0.00
2	C9-N10-C11-N12 16°; C11-N12-O13-H27 -177°; C2 on C3 axial; N8 on C7 axial; N10 on C14 equatorial	4.87
3	C9-N10-C11-N12 -158°; C11-N12-O13-H27 179°	7.02
4	C9-N10-C11-N12 17°; C11-N12-O13-H27 -178°; C2 on C3 equatorial; N8 on C7 equatorial; N10 on C14 axial	12.84
5	C9-N10-C11-N12 13°; C11-N12-O13-H27 -178°	13.61